Calculated forces (kJ/mol/nm, ±9) and positions (nm), distorted molecules. Atoms in the order of the SMILES, hydrogens last

C#CCC[C@@H](O)[C@@H](O)N(C)C

Energy above the relaxed shape: 50.2 kJ/mol

Forces:
C1 1 -3 -2
C2 -22 -49 -9
C3 -50 173 117
C4 -1112 2242 1917
C5 -100 226 223
O6 -32 -25 -56
C7 -20 -28 -17
O8 14 10 -10
N9 -3 -8 -26
C10 -3 -6 8
C11 21 -4 24
H12 -4 11 9
H13 7 -21 2
H14 -9 -4 -2
H15 -58 122 146
H16 1294 -2627 -2348
H17 49 -12 11
H18 31 -4 13
H19 9 -1 21
H20 0 1 -6
H21 6 5 -1
H22 -3 -2 0
H23 -3 5 -2
H24 -1 7 -2
H25 7 6 -9
H26 -21 -10 -2

Positions:
C1 0.3330 -0.1045 -0.0988
C2 0.2986 -0.0309 -0.0096
C3 0.2517 0.0580 0.0967
C4 0.1339 0.0000 0.1758
C5 0.0173 -0.0520 0.0931
O6 -0.0745 -0.1098 0.1837
C7 -0.0538 0.0557 0.0108
O8 0.0275 0.1035 -0.0950
N9 -0.1835 0.0068 -0.0321
C10 -0.1751 -0.0972 -0.1339
C11 -0.2691 0.1154 -0.0780
H12 0.3662 -0.1692 -0.1762
H13 0.2238 0.1532 0.0517
H14 0.3342 0.0774 0.1653
H15 0.1686 -0.0838 0.2363
H16 0.0888 0.0910 0.2583
H17 0.0554 -0.1285 0.0241
H18 -0.1612 -0.0979 0.1423
H19 -0.0733 0.1419 0.0747
H20 0.0829 0.0317 -0.1272
H21 -0.1324 -0.0602 -0.2278
H22 -0.2753 -0.1343 -0.1543
H23 -0.1151 -0.1807 -0.0982
H24 -0.2781 0.1902 0.0005
H25 -0.2299 0.1635 -0.1683
H26 -0.3682 0.0761 -0.0997

CC(=O)O/N=C/Cc1ccccc1

Energy above the relaxed shape: 126.4 kJ/mol

Forces:
C1 509 -45 -1872
C2 -3367 -3395 2194
O3 2642 1756 -1328
O4 1559 -67 952
N5 -1371 -188 -255
C6 478 3219 -4592
C7 2089 -675 5637
C8 -2508 587 -1532
C9 703 -1860 603
C10 2421 706 120
C11 -3069 831 -287
C12 3889 -127 1259
C13 2073 307 601
H14 -309 221 783
H15 -445 -37 187
H16 509 1109 110
H17 -1115 -984 1276
H18 -1277 -857 -1400
H19 409 64 -1064
H20 -17 313 -231
H21 -1174 375 102
H22 360 -984 -381
H23 -1374 -1049 -907
H24 -1619 778 26

Positions:
C1 -0.2462 0.3660 -0.2316
C2 -0.2437 0.2738 -0.1199
O3 -0.3437 0.2227 -0.0646
O4 -0.1173 0.2357 -0.0933
N5 -0.1019 0.1588 0.0293
C6 0.0144 0.1089 0.0430
C7 0.0433 0.0243 0.1500
C8 0.0973 -0.1120 0.1143
C9 0.2277 -0.1445 0.1207
C10 0.2626 -0.2769 0.0803
C11 0.1759 -0.3607 0.0203
C12 0.0355 -0.3190 0.0008
C13 0.0001 -0.1977 0.0490
H14 -0.1881 0.3261 -0.3184
H15 -0.3450 0.3880 -0.2669
H16 -0.1981 0.4546 -0.1998
H17 0.0943 0.1426 -0.0349
H18 0.1251 0.0768 0.2188
H19 -0.0410 0.0151 0.2241
H20 0.3008 -0.0866 0.1751
H21 0.3700 -0.3093 0.0882
H22 0.2048 -0.4572 -0.0092
H23 -0.0292 -0.3866 -0.0423
H24 -0.0972 -0.1650 0.0342

FC(F)(F)OCC[C@@H](Br)C(F)(F)F

Energy above the relaxed shape: 245.4 kJ/mol

Forces:
F1 788 1127 1795
C2 7913 -1411 -2495
F3 -6981 1946 2119
F4 -842 -603 -716
O5 -2480 -771 -535
C6 -755 4868 -2565
C7 4479 -4383 6470
C8 3784 77 -2349
Br9 -581 761 322
C10 1324 -566 6050
F11 -2013 811 -980
F12 854 -395 -1813
F13 483 159 -1836
H14 426 -1714 -1451
H15 -83 -1410 27
H16 -2077 1879 -309
H17 -94 -717 -1718
H18 -4144 341 -17

Positions:
F1 -0.1761 0.0492 -0.2895
C2 -0.1651 0.1409 -0.1821
F3 -0.2746 0.1730 -0.1514
F4 -0.0944 0.2502 -0.2297
O5 -0.0917 0.1011 -0.0737
C6 0.0407 0.0593 -0.0996
C7 0.0910 0.0230 0.0232
C8 0.0154 -0.1028 0.0891
Br9 0.0433 -0.2648 -0.0209
C10 0.0647 -0.1348 0.2210
F11 0.1987 -0.1675 0.2386
F12 0.0386 -0.0281 0.3102
F13 -0.0031 -0.2322 0.2908
H14 0.0364 -0.0113 -0.1745
H15 0.0913 0.1551 -0.1345
H16 0.2004 -0.0296 0.0185
H17 0.0935 0.0993 0.1094
H18 -0.0774 -0.0716 0.1072